Calculated enthalpies of isomers (gas phase, 298.15 K)

**C12H8F3NO (±0.3 kcal/mol)**

isomer                                 relative enthalpy (kcal/mol)
N#C/C=C/[C@@H](C=O)c1ccc(C(F)(F)F)cc1  1.9
N#C/C=C\[C@@H](C=O)c1ccc(C(F)(F)F)cc1  0.0

**C12H24ClNO (±0.7 kcal/mol)**

isomer                                         relative enthalpy (kcal/mol)
CC[C@@](C)(CCl)[C@@H]1CC[C@@H]([C@@H](O)CN)C1  0.0
CCO[C@@H]1[C@@H](CC)C[C@@H](Cl)C[C@H]1N(C)C    15.0

**C12H15NO2 (±0.2 kcal/mol)**

isomer                       relative enthalpy (kcal/mol)
C/N=C(\COC(C)=O)c1ccc(C)cc1  0.6
C/N=C(/COC(C)=O)c1ccc(C)cc1  0.0

**C8H15NOS (±0.2 kcal/mol)**

isomer                          relative enthalpy (kcal/mol)
C[S@@](=O)[C@H](C#N)CC(C)(C)C   0.0
C[S@@](=O)[C@@H](C#N)CC(C)(C)C  0.0

**C12H16O2 (±0.2 kcal/mol)**

isomer                      relative enthalpy (kcal/mol)
COC(=O)/C=C/C=C\C=C\C1CCC1  2.2
COC(=O)/C=C/C=C/C=C\C1CCC1  1.3
COC(=O)/C=C/C=C\C=C/C1CCC1  3.1
COC(=O)/C=C/C=C/C=C/C1CCC1  0.0

**C13H14BrF2N5O2S (±0.3 kcal/mol)**

isomer                                                  relative enthalpy (kcal/mol)
C[C@@H]1C[C@H](NC(=O)n2cc3cnnnc3c2Br)C[C@@H](OC(F)F)S1  0.0
C[C@@H]1C[C@H](NC(=O)n2cc3cnnnc3c2Br)C[C@H](OC(F)F)S1   3.0
C[C@@H]1C[C@@H](NC(=O)n2cc3cnnnc3c2Br)C[C@H](OC(F)F)S1  1.5

**C11H14N4O7S2 (±0.3 kcal/mol)**

isomer                                                     relative enthalpy (kcal/mol)
CS(=O)(=O)/C(C(=O)O)=C(\OC(=O)N1C[C@@H](CO)CS1)c1c[nH]nn1  0.6
CS(=O)(=O)/C(C(=O)O)=C(/OC(=O)N1C[C@@H](CO)CS1)c1c[nH]nn1  0.0

**C11H19NO (±0.2 kcal/mol)**

isomer                      relative enthalpy (kcal/mol)
C=C[C@@H](N/C=C/CCO)C1CCC1  0.3
C=C[C@@H](N/C=C\CCO)C1CCC1  0.0